**Bonds broken and formed (computed, gas phase, 298.15 K, bond dissociation enthalpies in kJ/mol, ±1.9 kJ/mol)**

CC(=O)Br + CCl → CBr + CC(=O)Cl: ΔH -6.2 kJ/mol
  broken: Br-C in CC(=O)Br 290.0, C-Cl in CCl 349.7
  formed: Br-C in CBr 293.5, C-Cl in CC(=O)Cl 352.4

CC(=O)C(=O)CCN + [H][H] → N + CCC(=O)C(C)=O: ΔH -77.2 kJ/mol
  broken: N-C in CC(=O)C(=O)CCN 361.4, H-H in [H][H] 435.4
  formed: N-H in N 448.6, C-H in CCC(=O)C(C)=O 425.4

CC(=O)C(C)=O + OO → 2 CC(=O)O: ΔH -398.1 kJ/mol
  broken: C-C in CC(=O)C(C)=O 307.4, O-O in OO 209.5
  formed: C-O in CC(=O)O 457.5, C-O in CC(=O)O 457.5

CC(=O)C(F)(F)F + S → O=C(CS)C(F)(F)F + [H][H]: ΔH 71.1 kJ/mol
  broken: C-H in CC(=O)C(F)(F)F 401.7, S-H in S 380.5
  formed: C-S in O=C(CS)C(F)(F)F 275.7, H-H in [H][H] 435.4

CC(=O)C(N)=O + BrBr → NC(=O)C(=O)Br + CBr: ΔH -12.4 kJ/mol
  broken: C-C in CC(=O)C(N)=O 376.2, Br-Br in BrBr 192.5
  formed: C-Br in NC(=O)C(=O)Br 287.6, C-Br in CBr 293.5

CC(=O)CC(=O)C#N + OO → CC(=O)O + N#CC(=O)CO: ΔH -301.9 kJ/mol
  broken: C-C in CC(=O)CC(=O)C#N 310.8, O-O in OO 209.5
  formed: C-O in CC(=O)O 457.5, C-O in N#CC(=O)CO 364.7